Bond lengths and angles (calculated, gas phase, atoms numbered as in the SMILES, hydrogens last)

NC/C=C/CCCO

bond   length (Å)
N1-C2  1.464
C2-C3  1.496
C3=C4  1.335
C4-C5  1.499
C5-C6  1.532
C6-C7  1.520
C7-O8  1.419

angle     value (degrees)
N1-C2-C3  109.8
C2-C3-C4  124.0
C3-C4-C5  125.1
C4-C5-C6  113.8
C5-C6-C7  113.8
C6-C7-O8  113.4

NC/C=C\CCCO

bond   length (Å)
N1-C2  1.475
C2-C3  1.501
C3=C4  1.336
C4-C5  1.497
C5-C6  1.531
C6-C7  1.522
C7-O8  1.412

angle     value (degrees)
N1-C2-C3  110.3
C2-C3-C4  125.1
C3-C4-C5  126.7
C4-C5-C6  112.1
C5-C6-C7  113.1
C6-C7-O8  112.3